Computed conformers of CO/C(Cc1ccco1)=N/CSC (gas phase, atoms numbered as in the SMILES, hydrogens last, ±0.1 kcal/mol)

| conformer | shape | ΔE (kcal/mol) |
| --- | --- | --- |
| 1 | C1-O2-C3-C4 -177°; O2-C3-C4-C5 85°; C3-C4-C5-C6 -108°; C3-N10-C11-S12 -82°; N10-C11-S12-C13 -60° | 0.00 |
| 2 | C1-O2-C3-C4 -179°; O2-C3-C4-C5 106°; C3-C4-C5-C6 127°; C3-N10-C11-S12 -82°; N10-C11-S12-C13 -61° | 0.23 |
| 3 | C1-O2-C3-C4 -178°; O2-C3-C4-C5 60°; C3-C4-C5-C6 85°; C3-N10-C11-S12 78°; N10-C11-S12-C13 59° | 1.01 |
| 4 | C1-O2-C3-C4 -178°; O2-C3-C4-C5 84°; C3-C4-C5-C6 -105°; C3-N10-C11-S12 -85°; N10-C11-S12-C13 -179° | 1.43 |